# Bond dissociation enthalpies, computed (isolated molecules, 298.15 K, some bonds left out, from a machine-learned potential, ±0.03 eV)

## CC(=O)NC1(S(C)(=O)=O)CCN(B(O)O)C1

bond: radicals formed; bond dissociation enthalpy (eV)
- C-C: [CH3] + CS(=O)(=O)C1(N[C]=O)CCN(B(O)O)C1; 3.870
- C-N: C[C]=O + CS(=O)(=O)C1([NH])CCN(B(O)O)C1; 4.078
- C-N: CC([NH])=O + CS(=O)(=O)[C]1CCN(B(O)O)C1; 4.056
- C-S: CC(=O)N[C]1CCN(B(O)O)C1 + C[S](=O)=O; 2.842
- C-S: CC(=O)NC1([S](=O)=O)CCN(B(O)O)C1 + [CH3]; 3.179
- B-N: CC(=O)NC1(S(C)(=O)=O)CC[N]C1 + O[B]O; 5.051
- B-O: CC(=O)NC1(S(C)(=O)=O)CCN([B]O)C1 + [OH]; 6.290
- C-H: [CH2]C(=O)NC1(S(C)(=O)=O)CCN(B(O)O)C1 + [H]; 4.269
- N-H: CC(=O)[N]C1(S(C)(=O)=O)CCN(B(O)O)C1 + [H]; 4.701
- C-H: [CH2]S(=O)(=O)C1(NC(C)=O)CCN(B(O)O)C1 + [H]; 4.519
- C-H: CC(=O)NC1(S(C)(=O)=O)[CH]CN(B(O)O)C1 + [H]; 4.212
- C-H: CC(=O)NC1(S(C)(=O)=O)C[CH]N(B(O)O)C1 + [H]; 3.993
- O-H: CC(=O)NC1(S(C)(=O)=O)CCN(B([O])O)C1 + [H]; 5.054
- C-H: CC(=O)NC1(S(C)(=O)=O)[CH]N(B(O)O)CC1 + [H]; 3.826

## CC(=O)NC1(S(N)(=O)=O)Cc2c1nnnc2[Si](C)(C)C

- C-C: [CH3] + C[Si](C)(C)c1nnnc2c1CC2(N[C]=O)S(N)(=O)=O; 3.912
- C-N: C[C]=O + C[Si](C)(C)c1nnnc2c1CC2([NH])S(N)(=O)=O; 4.159
- C-N: CC([NH])=O + C[Si](C)(C)c1nnnc2c1C[C]2S(N)(=O)=O; 4.075
- C-S: CC(=O)N[C]1Cc2c1nnnc2[Si](C)(C)C + N[S](=O)=O; 2.600
- N-S: CC(=O)NC1([S](=O)=O)Cc2c1nnnc2[Si](C)(C)C + [NH2]; 3.374
- C-Si: CC(=O)NC1(S(N)(=O)=O)Cc2[c]nnnc21 + C[Si](C)C; 4.397
- C-Si: CC(=O)NC1(S(N)(=O)=O)Cc2c([Si](C)C)nnnc21 + [CH3]; 3.974
- C-H: [CH2]C(=O)NC1(S(N)(=O)=O)Cc2c1nnnc2[Si](C)(C)C + [H]; 4.262
- N-H: CC(=O)[N]C1(S(N)(=O)=O)Cc2c1nnnc2[Si](C)(C)C + [H]; 4.671
- N-H: CC(=O)NC1(S([NH])(=O)=O)Cc2c1nnnc2[Si](C)(C)C + [H]; 4.722
- C-H: CC(=O)NC1(S(N)(=O)=O)[CH]c2c1nnnc2[Si](C)(C)C + [H]; 4.086
- C-H: [CH2][Si](C)(C)c1nnnc2c1CC2(NC(C)=O)S(N)(=O)=O + [H]; 4.405

## CC(=O)NC1([Si](C)(C)CN(N)CN)OCOC2CCCC21

- C-C: [CH3] + C[Si](C)(CN(N)CN)C1(N[C]=O)OCOC2CCCC21; 3.730
- C-N: C[C]=O + C[Si](C)(CN(N)CN)C1([NH])OCOC2CCCC21; 3.910
- C-N: CC([NH])=O + C[Si](C)(CN(N)CN)[C]1OCOC2CCCC12; 3.856
- C-Si: CC(=O)N[C]1OCOC2CCCC12 + C[Si](C)CN(N)CN; 3.461
- C-Si: CC(=O)NC1([Si](C)CN(N)CN)OCOC2CCCC21 + [CH3]; 4.005
- C-Si: CC(=O)NC1([Si](C)C)OCOC2CCCC21 + [CH2]N(N)CN; 3.629
- C-N: [CH2][Si](C)(C)C1(NC(C)=O)OCOC2CCCC21 + NC[N]N; 2.812
- N-N: CC(=O)NC1([Si](C)(C)C[N]CN)OCOC2CCCC21 + [NH2]; 2.695
- C-N: CC(=O)NC1([Si](C)(C)C[N]N)OCOC2CCCC21 + [CH2]N; 2.636
- C-N: [CH2]N(N)C[Si](C)(C)C1(NC(C)=O)OCOC2CCCC21 + [NH2]; 3.635
- C-H: [CH2]C(=O)NC1([Si](C)(C)CN(N)CN)OCOC2CCCC21 + [H]; 4.266
- N-H: CC(=O)[N]C1([Si](C)(C)CN(N)CN)OCOC2CCCC21 + [H]; 4.452
- C-H: [CH2][Si](C)(CN(N)CN)C1(NC(C)=O)OCOC2CCCC21 + [H]; 4.396
- C-H: CC(=O)NC1([Si](C)(C)[CH]N(N)CN)OCOC2CCCC21 + [H]; 3.853
- N-H: CC(=O)NC1([Si](C)(C)CN([NH])CN)OCOC2CCCC21 + [H]; 3.587
- C-H: CC(=O)NC1([Si](C)(C)CN(N)[CH]N)OCOC2CCCC21 + [H]; 4.095
- N-H: CC(=O)NC1([Si](C)(C)CN(N)C[NH])OCOC2CCCC21 + [H]; 4.370
- C-H: CC(=O)NC1([Si](C)(C)CN(N)CN)O[CH]OC2CCCC21 + [H]; 4.181
- C-H: CC(=O)NC1([Si](C)(C)CN(N)CN)OCO[C]2CCCC21 + [H]; 4.289
- C-H: CC(=O)NC1([Si](C)(C)CN(N)CN)OCOC2[CH]CCC21 + [H]; 4.271
- C-H: CC(=O)NC1([Si](C)(C)CN(N)CN)OCOC2C[CH]CC21 + [H]; 4.191
- C-H: CC(=O)NC1([Si](C)(C)CN(N)CN)OCOC2CC[CH]C21 + [H]; 4.246
- C-H: CC(=O)NC1([Si](C)(C)CN(N)CN)OCOC2CCC[C]21 + [H]; 4.210

## CC(=O)NC12CCCCCNC1CCC2

- C-C: [CH3] + O=[C]NC12CCCCCNC1CCC2; 3.778
- C-N: C[C]=O + [NH]C12CCCCCNC1CCC2; 4.215
- C-N: CC([NH])=O + C1CCNC2CCC[C]2CC1; 4.088
- C-H: [CH2]C(=O)NC12CCCCCNC1CCC2 + [H]; 4.260
- N-H: CC(=O)[N]C12CCCCCNC1CCC2 + [H]; 4.787
- C-H: CC(=O)NC12[CH]CCCCNC1CCC2 + [H]; 4.188
- C-H: CC(=O)NC12C[CH]CCCNC1CCC2 + [H]; 4.120
- C-H: CC(=O)NC12CC[CH]CCNC1CCC2 + [H]; 4.122
- C-H: CC(=O)NC12CCC[CH]CNC1CCC2 + [H]; 4.148
- C-H: CC(=O)NC12CCCC[CH]NC1CCC2 + [H]; 4.038
- N-H: CC(=O)NC12CCCCC[N]C1CCC2 + [H]; 4.027
- C-H: CC(=O)NC12CCCCCN[C]1CCC2 + [H]; 4.013
- C-H: CC(=O)NC12CC[CH]C1NCCCCC2 + [H]; 4.170
- C-H: CC(=O)NC12C[CH]CC1NCCCCC2 + [H]; 4.194
- C-H: CC(=O)NC12[CH]CCC1NCCCCC2 + [H]; 4.228

## CC(=O)NC12CCCNC1CCN2

- C-C: [CH3] + O=[C]NC12CCCNC1CCN2; 3.791
- C-N: C[C]=O + [NH]C12CCCNC1CCN2; 4.199
- C-N: CC([NH])=O + C1CNC2CCN[C]2C1; 4.096
- C-H: [CH2]C(=O)NC12CCCNC1CCN2 + [H]; 4.259
- C-H: CC(=O)NC12[CH]CCNC1CCN2 + [H]; 4.320
- C-H: CC(=O)NC12C[CH]CNC1CCN2 + [H]; 4.308
- C-H: CC(=O)NC12CC[CH]NC1CCN2 + [H]; 4.047
- N-H: CC(=O)NC12CCC[N]C1CCN2 + [H]; 4.177
- C-H: CC(=O)NC12CCCN[C]1CCN2 + [H]; 4.002
- C-H: CC(=O)NC12CCCNC1[CH]CN2 + [H]; 4.280
- C-H: CC(=O)NC12CCCNC1C[CH]N2 + [H]; 3.970

## CC(=O)NC1C(C)Cc2nnoc2C1CN

- C-C: [CH3] + CC1Cc2nnoc2C(CN)C1N[C]=O; 3.863
- C-N: C[C]=O + CC1Cc2nnoc2C(CN)C1[NH]; 4.283
- C-N: CC([NH])=O + CC1[CH]C(CN)c2onnc2C1; 4.237
- C-C: CC(=O)NC1[CH]Cc2nnoc2C1CN + [CH3]; 3.918
- C-C: CC(=O)NC1[CH]c2onnc2CC1C + [CH2]N; 3.148
- C-N: [CH2]C1c2onnc2CC(C)C1NC(C)=O + [NH2]; 3.852
- C-H: [CH2]C(=O)NC1C(C)Cc2nnoc2C1CN + [H]; 4.282
- N-H: CC(=O)[N]C1C(C)Cc2nnoc2C1CN + [H]; 4.682
- C-H: CC(=O)N[C]1C(C)Cc2nnoc2C1CN + [H]; 4.114
- C-H: C[C]1Cc2nnoc2C(CN)C1NC(C)=O + [H]; 4.255
- C-H: [CH2]C1Cc2nnoc2C(CN)C1NC(C)=O + [H]; 4.428
- C-H: CC(=O)NC1C(C)[CH]c2nnoc2C1CN + [H]; 3.877
- C-H: CC(=O)NC1[C](CN)c2onnc2CC1C + [H]; 3.773
- C-H: CC(=O)NC1C(C)Cc2nnoc2C1[CH]N + [H]; 4.076
- N-H: CC(=O)NC1C(C)Cc2nnoc2C1C[NH] + [H]; 4.410